Tautomers (computed, isolated molecules, 298.15 K, from a machine-learned potential, ±0.6 kcal/mol):

tautomer A,tautomer B,ΔH (A to B) (kcal/mol),ΔG (A to B) (kcal/mol),B at equilibrium (%)
CC(=O)Oc1nc2ccc(S)cc2[nH]1,CC(=O)Oc1nc2c([nH]1)=CCC(=S)C=2,27.3,27.7,<1
CC(=O)Oc1nc2ccc(S)cc2[nH]1,CC(=O)Oc1nc2c([nH]1)C=CC(=S)C2,20.5,21.0,<1
CC(=O)Oc1nc2ccc(S)cc2[nH]1,C=C(O)OC1=NC2=CCC(=S)CC2=N1,54.6,56.1,<1
CC(=O)Oc1nc2ccc(S)cc2[nH]1,CC(=O)OC1=NC2=CC=C(S)CC2=N1,29.9,29.2,<1